**Bonds broken and formed (calculated, isolated molecules, 298.15 K, bond dissociation enthalpies in kcal/mol, ±0.6 kcal/mol)**

CC(=O)NN1CC1c1ccc(C#N)cc1 + Br -> CC(=O)Br + N#Cc1ccc(C2CN2N)cc1: ΔH 9.6 kcal/mol
  broken: C-N in CC(=O)NN1CC1c1ccc(C#N)cc1 80.5, Br-H in Br 87.2
  formed: C-Br in CC(=O)Br 69.3, N-H in N#Cc1ccc(C2CN2N)cc1 88.8

Nc1cccc(C(=O)NCBr)c1 + Br -> O=C(NCBr)c1cccc(Br)c1 + N: ΔH 3.5 kcal/mol
  broken: C-N in Nc1cccc(C(=O)NCBr)c1 105.2, Br-H in Br 87.2
  formed: C-Br in O=C(NCBr)c1cccc(Br)c1 81.7, N-H in N 107.2

C#CCNC(=O)NCCl + ClCl -> O=C(NCl)NCCl + C#CCCl: ΔH 4.8 kcal/mol
  broken: N-C in C#CCNC(=O)NCCl 78.7, Cl-Cl in ClCl 57.8
  formed: N-Cl in O=C(NCl)NCCl 62.1, C-Cl in C#CCCl 69.6